One bond to hydrogen stretched or pressed: calculated positions (Å) and forces (eV/Å, ±0.009); atoms in the order of the SMILES, hydrogens last

| molecule | bond | relaxed length (Å) | length (Å) | force on H, away from its neighbour (eV/Å) | energy above the relaxed shape (eV) |
| --- | --- | --- | --- | --- | --- |
| C=C[C@H](Cl)O/C=C\C1CCC1 | C2–H14 | 1.081 | 1.405 | -4.776 | 1.040 |
| C[S@](=O)CC(=O)C[C@@H](O)C1CCC1 | C7–H20 | 1.094 | 1.202 | -2.593 | 0.157 |

**C=C[C@H](Cl)O/C=C\C1CCC1**

| atom | x (Å) | y (Å) | z (Å) | Fx (eV/Å) | Fy (eV/Å) | Fz (eV/Å) |
| --- | --- | --- | --- | --- | --- | --- |
| C1 | 1.701 | -0.354 | -4.328 | 0.028 | -0.372 | 0.050 |
| C2 | 1.737 | -0.573 | -3.018 | 0.173 | -3.805 | 1.518 |
| C3 | 1.720 | 0.533 | -2.028 | 0.007 | -0.299 | 0.262 |
| Cl4 | 3.340 | 0.617 | -1.205 | -0.012 | 0.019 | -0.007 |
| O5 | 0.725 | 0.292 | -1.097 | 0.018 | 0.021 | -0.015 |
| C6 | 0.452 | 1.341 | -0.250 | 0.006 | 0.015 | -0.030 |
| C7 | -0.268 | 1.169 | 0.855 | -0.010 | 0.016 | 0.022 |
| C8 | -0.816 | -0.122 | 1.339 | -0.016 | -0.015 | -0.007 |
| C9 | -2.329 | -0.211 | 1.669 | 0.021 | 0.001 | 0.003 |
| C10 | -1.971 | -1.122 | 2.863 | 0.014 | 0.006 | -0.010 |
| C11 | -0.542 | -0.541 | 2.806 | 0.016 | 0.002 | 0.024 |
| H12 | 1.720 | -1.172 | -5.033 | -0.006 | 0.028 | -0.007 |
| H13 | 1.659 | 0.650 | -4.728 | -0.005 | 0.024 | 0.060 |
| H14 | 1.800 | -1.868 | -2.476 | -0.206 | 4.416 | -1.807 |
| H15 | 1.602 | 1.509 | -2.500 | 0.001 | -0.052 | -0.050 |
| H16 | 0.844 | 2.302 | -0.560 | 0.004 | 0.002 | 0.011 |
| H17 | -0.467 | 2.056 | 1.445 | 0.005 | -0.007 | -0.007 |
| H18 | -0.536 | -0.930 | 0.665 | 0.002 | -0.001 | -0.002 |
| H19 | -2.700 | 0.756 | 2.010 | -0.004 | 0.003 | 0.007 |
| H20 | -2.992 | -0.596 | 0.898 | -0.008 | -0.003 | -0.008 |
| H21 | -2.535 | -1.000 | 3.784 | -0.005 | -0.001 | 0.008 |
| H22 | -1.980 | -2.171 | 2.575 | -0.004 | -0.005 | -0.005 |
| H23 | 0.300 | -1.204 | 2.993 | -0.014 | 0.009 | -0.005 |
| H24 | -0.450 | 0.340 | 3.442 | -0.005 | -0.002 | -0.004 |

**C[S@](=O)CC(=O)C[C@@H](O)C1CCC1**

| atom | x (Å) | y (Å) | z (Å) | Fx (eV/Å) | Fy (eV/Å) | Fz (eV/Å) |
| --- | --- | --- | --- | --- | --- | --- |
| C1 | 1.973 | -0.605 | -3.147 | 0.022 | 0.014 | -0.011 |
| S2 | 2.392 | 0.989 | -2.441 | -0.015 | -0.003 | -0.004 |
| O3 | 2.677 | 0.773 | -0.992 | -0.001 | -0.002 | 0.001 |
| C4 | 0.746 | 1.758 | -2.572 | 0.024 | 0.007 | 0.026 |
| C5 | -0.345 | 0.970 | -1.878 | -0.129 | 0.041 | 0.025 |
| O6 | -1.120 | 0.304 | -2.528 | 0.034 | -0.001 | 0.005 |
| C7 | -0.404 | 1.035 | -0.369 | -1.963 | 1.029 | 0.569 |
| C8 | -0.383 | -0.364 | 0.246 | -0.133 | 0.031 | 0.025 |
| O9 | 0.751 | -1.094 | -0.188 | 0.023 | 0.022 | -0.018 |
| C10 | -0.453 | -0.289 | 1.752 | -0.005 | 0.026 | 0.005 |
| C11 | -1.769 | 0.201 | 2.402 | 0.020 | -0.024 | -0.009 |
| C12 | -1.572 | -0.874 | 3.494 | -0.020 | -0.012 | 0.001 |
| C13 | -0.608 | -1.609 | 2.536 | -0.005 | -0.005 | 0.020 |
| H14 | 2.900 | -1.174 | -3.165 | -0.012 | 0.001 | 0.003 |
| H15 | 1.230 | -1.101 | -2.527 | 0.003 | -0.007 | 0.004 |
| H16 | 1.610 | -0.449 | -4.161 | -0.002 | -0.001 | 0.004 |
| H17 | 0.530 | 1.847 | -3.636 | -0.006 | -0.002 | -0.004 |
| H18 | 0.875 | 2.744 | -2.125 | -0.007 | -0.010 | -0.007 |
| H19 | 0.431 | 1.619 | 0.020 | -0.075 | 0.047 | 0.027 |
| H20 | -1.428 | 1.587 | -0.065 | 2.214 | -1.173 | -0.668 |
| H21 | -1.249 | -0.919 | -0.125 | 0.011 | 0.013 | 0.010 |
| H22 | 1.521 | -0.503 | -0.185 | 0.009 | 0.002 | 0.000 |
| H23 | 0.400 | 0.282 | 2.131 | 0.001 | -0.003 | -0.001 |
| H24 | -1.835 | 1.242 | 2.710 | 0.001 | 0.009 | 0.004 |
| H25 | -2.621 | -0.037 | 1.762 | 0.003 | -0.002 | 0.004 |
| H26 | -1.042 | -0.467 | 4.354 | -0.001 | -0.003 | -0.004 |
| H27 | -2.453 | -1.410 | 3.841 | 0.017 | 0.010 | -0.003 |
| H28 | 0.288 | -2.061 | 2.952 | -0.008 | 0.002 | -0.006 |
| H29 | -1.132 | -2.350 | 1.932 | 0.000 | -0.004 | -0.003 |